## Bond dissociation enthalpies, calculated (isolated molecules, 298.15 K, from a machine-learned potential, ±0.5 kcal/mol)

### C=CC(O)c1ccco1

| bond | radicals formed | bond dissociation enthalpy (kcal/mol) |
| --- | --- | --- |
| C-C | vinyl radical, [CH]=C + O[CH]c1ccco1 | 82.3 |
| C-O | C=C[CH]c1ccco1 + hydroxyl radical, [OH] | 69.4 |
| C-C | C=C[CH]O + [c]1ccco1 | 91.5 |
| C-H | [CH]=CC(O)c1ccco1 + hydrogen atom, [H] | 111.7 |
| C-H | C=[C]C(O)c1ccco1 + hydrogen atom, [H] | 109.8 |
| C-H | C=C[C](O)c1ccco1 + hydrogen atom, [H] | 70.5 |
| O-H | C=CC([O])c1ccco1 + hydrogen atom, [H] | 107.3 |
| C-H | C=CC(O)c1[c]cco1 + hydrogen atom, [H] | 120.3 |
| C-H | C=CC(O)c1c[c]co1 + hydrogen atom, [H] | 119.9 |
| C-H | C=CC(O)c1cc[c]o1 + hydrogen atom, [H] | 119.7 |

### C=CCC(O)C=CF

| bond | radicals formed | bond dissociation enthalpy (kcal/mol) |
| --- | --- | --- |
| C-C | vinyl radical, [CH]=C + [CH2]C(O)C=CF | 102.2 |
| C-C | allyl radical, [CH2]C=C + O[CH]C=CF | 56.6 |
| C-O | C=CC[CH]C=CF + hydroxyl radical, [OH] | 82.7 |
| C-C | C=CC[CH]O + [CH]=CF | 100.1 |
| C-F | [CH]=CC(O)CC=C + fluorine atom, [F] | 124.1 |
| C-H | [CH]=CCC(O)C=CF + hydrogen atom, [H] | 111.3 |
| C-H | C=[C]CC(O)C=CF + hydrogen atom, [H] | 108.0 |
| C-H | C=C[CH]C(O)C=CF + hydrogen atom, [H] | 88.1 |
| C-H | C=CC[C](O)C=CF + hydrogen atom, [H] | 80.3 |
| O-H | C=CCC([O])C=CF + hydrogen atom, [H] | 107.5 |
| C-H | C=CCC(O)[C]=CF + hydrogen atom, [H] | 112.5 |
| C-H | C=CCC(O)C=[C]F + hydrogen atom, [H] | 113.2 |

### CC#CC(O)C=CCF

| bond | radicals formed | bond dissociation enthalpy (kcal/mol) |
| --- | --- | --- |
| C-C | methyl radical, [CH3] + [C]#CC(O)C=CCF | 125.8 |
| C-C | [C]#CC + O[CH]C=CCF | 103.6 |
| C-O | CC#C[CH]C=CCF + hydroxyl radical, [OH] | 71.4 |
| C-C | CC#C[CH]O + [CH]=CCF | 86.0 |
| C-C | [CH]=CC(O)C#CC + [CH2]F | 102.9 |
| C-F | [CH2]C=CC(O)C#CC + fluorine atom, [F] | 97.4 |
| C-H | [CH2]C#CC(O)C=CCF + hydrogen atom, [H] | 91.3 |
| C-H | CC#C[C](O)C=CCF + hydrogen atom, [H] | 72.5 |
| O-H | CC#CC([O])C=CCF + hydrogen atom, [H] | 107.3 |
| C-H | CC#CC(O)[C]=CCF + hydrogen atom, [H] | 111.0 |
| C-H | CC#CC(O)C=[C]CF + hydrogen atom, [H] | 110.6 |
| C-H | CC#CC(O)C=C[CH]F + hydrogen atom, [H] | 84.4 |

### CC#CC=CC(O)CF

| bond | radicals formed | bond dissociation enthalpy (kcal/mol) |
| --- | --- | --- |
| C-C | methyl radical, [CH3] + [C]#CC=CC(O)CF | 123.9 |
| C-C | [C]#CC + [CH]=CC(O)CF | 139.1 |
| C-C | [CH]=CC#CC + O[CH]CF | 100.2 |
| C-O | CC#CC=C[CH]CF + hydroxyl radical, [OH] | 80.0 |
| C-C | CC#CC=C[CH]O + [CH2]F | 71.2 |
| C-F | [CH2]C(O)C=CC#CC + fluorine atom, [F] | 114.3 |
| C-H | [CH2]C#CC=CC(O)CF + hydrogen atom, [H] | 88.2 |
| C-H | CC#C[C]=CC(O)CF + hydrogen atom, [H] | 102.0 |
| C-H | CC#CC=[C]C(O)CF + hydrogen atom, [H] | 112.8 |
| C-H | CC#CC=C[C](O)CF + hydrogen atom, [H] | 77.1 |
| O-H | CC#CC=CC([O])CF + hydrogen atom, [H] | 109.8 |
| C-H | CC#CC=CC(O)[CH]F + hydrogen atom, [H] | 102.1 |